Geometry and vibrations (computed, gas phase, Å, at the energy minimum)

**O=C(N[C@H]1CCCC[C@H]2CCCCN[C@H]2C1)c1cnc[nH]1, C16H26N4O**

47
O=C(N[C@H]1CCCC[C@H]2CCCCN[C@H]2C1)c1cnc[nH]1 C16H26N4O
H 0.240 0.365 1.149
C -1.337 -2.560 3.265
C 2.295 2.042 0.526
C 0.180 1.644 -1.040
H -3.273 -3.744 5.551
H -1.093 1.701 -4.592
C -2.599 -3.601 4.725
C -0.014 0.143 -1.373
H 1.551 2.289 1.290
H -0.935 -0.702 -4.498
H 3.519 0.352 0.014
C -1.112 -0.181 -3.555
H 1.927 -0.628 -0.920
H -0.338 1.830 -0.094
H -0.574 3.542 -1.638
C 3.037 0.754 0.909
N 0.092 -1.598 1.598
C -0.726 -1.371 2.649
H 0.202 2.672 -2.934
H -2.428 1.617 -1.848
H 2.743 -1.276 1.576
H 1.661 3.156 -1.167
H -2.405 2.988 -2.929
H 3.851 1.010 1.589
H 2.281 1.589 -1.594
C 0.829 -0.526 0.946
H -0.758 -4.472 2.316
C 0.906 -0.767 -0.564
H 3.028 2.849 0.556
N -2.091 -4.562 3.980
C 1.641 2.105 -0.869
H -2.395 -1.474 4.710
H 0.644 -1.799 -0.801
H -2.693 1.042 -4.312
C -1.713 1.190 -3.849
H -1.042 -0.110 -1.099
C -0.483 2.551 -2.087
H 0.307 -2.549 1.357
N 0.124 -0.213 -2.784
C -1.840 2.103 -2.633
H 2.035 -0.066 2.637
N -2.174 -2.381 4.334
O -0.979 -0.253 3.087
C 2.196 -0.328 1.589
H -1.838 -0.783 -3.002
C -1.301 -3.919 3.064
H 0.850 0.332 -3.232

Frequencies (harmonic, cm-1): 11, 23, 43, 65, 79, 98, 107, 144, 168, 200, 220, 237, 242, 268, 281, 286, 305, 327, 357, 387, 422, 441, 442, 457, 467, 489, 510, 556, 570, 589, 606, 647, 682, 692, 743, 774, 786, 792, 826, 845, 846, 862, 863, 874, 900, 910, 938, 946, 952, 988, 993, 1014, 1027, 1041, 1046, 1064, 1089, 1100, 1109, 1116, 1122, 1127, 1148, 1153, 1171, 1185, 1189, 1205, 1220, 1233, 1250, 1266, 1270, 1272, 1276, 1296, 1308, 1315, 1328, 1336, 1357, 1362, 1372, 1375, 1378, 1380, 1385, 1390, 1392, 1399, 1403, 1409, 1420, 1425, 1457, 1480, 1482, 1486, 1491, 1492, 1492, 1497, 1498, 1502, 1504, 1515, 1553, 1606, 1711, 3001, 3005, 3011, 3016, 3020, 3020, 3022, 3026, 3031, 3034, 3050, 3053, 3056, 3062, 3063, 3070, 3071, 3076, 3080, 3099, 3116, 3245, 3268, 3521, 3633, 3645
Zero-point energy: 1101 kJ/mol
Entropy at 298.15 K (vibrations below 60 cm^-1 counted as 60): 591.2 J/(mol K)
Rotational constants (GHz): 0.480, 0.157, 0.136

**O=C(N[C@H]1CCCC[C@@H]2CCCCN[C@@H]2C1)c1cnc[nH]1, C16H26N4O**

47
O=C(N[C@H]1CCCC[C@@H]2CCCCN[C@@H]2C1)c1cnc[nH]1 C16H26N4O
C -0.231 -1.582 2.326
H -0.022 -3.120 1.015
C 0.470 -1.309 -0.004
H 1.363 1.244 -0.328
C 0.105 1.120 -2.090
H 1.897 2.228 -1.642
C 1.480 1.246 -1.411
H -1.667 -2.915 6.412
C -0.633 -2.514 3.388
H 0.175 2.701 -3.541
H -1.881 0.423 -1.919
C 2.102 -1.244 -1.984
N -1.439 1.047 -0.022
N -1.019 -2.001 4.597
C 2.534 0.216 -1.849
C -0.393 2.467 -2.636
O -0.199 -0.373 2.550
H 0.146 3.115 0.329
H -0.946 4.461 -2.141
H -2.606 2.565 -0.817
C -1.006 0.421 -1.257
H -2.323 2.644 0.909
H 0.225 0.483 -2.974
H 1.416 -2.983 -0.946
H 2.945 -1.801 -2.399
H -0.520 -4.645 2.804
H -0.821 0.857 0.758
C -1.330 -3.043 5.399
H -0.594 -1.608 -1.875
N 0.105 -2.130 1.140
C 1.668 -1.944 -0.703
C -1.838 2.441 -0.047
H -1.010 4.416 0.179
C -0.736 -3.878 3.529
H 2.913 0.524 -2.826
H 0.784 -0.373 0.445
H 3.384 0.274 -1.163
H -1.626 -1.439 -0.463
H 0.704 4.095 -1.732
H 1.308 -1.319 -2.729
C -0.727 -1.054 -0.944
H -1.038 -1.015 4.796
C -0.713 3.457 -0.253
C -0.307 3.685 -1.711
N -1.172 -4.199 4.787
H 2.501 -1.978 0.003
H -1.428 2.335 -2.961

Frequencies (harmonic, cm-1): 26, 32, 41, 78, 93, 112, 118, 147, 176, 187, 201, 233, 249, 280, 285, 304, 316, 331, 358, 379, 405, 422, 446, 452, 465, 505, 554, 559, 606, 646, 652, 663, 678, 691, 748, 774, 776, 792, 809, 825, 835, 846, 856, 863, 868, 907, 933, 937, 969, 977, 987, 1013, 1022, 1032, 1040, 1059, 1083, 1100, 1107, 1119, 1122, 1141, 1148, 1151, 1167, 1192, 1204, 1208, 1214, 1226, 1238, 1267, 1271, 1282, 1286, 1306, 1312, 1320, 1324, 1338, 1346, 1356, 1364, 1369, 1377, 1388, 1392, 1394, 1398, 1400, 1407, 1410, 1422, 1429, 1458, 1480, 1486, 1487, 1488, 1491, 1493, 1498, 1509, 1511, 1522, 1555, 1558, 1607, 1702, 2982, 2998, 3003, 3015, 3017, 3020, 3024, 3034, 3040, 3044, 3047, 3049, 3055, 3059, 3062, 3071, 3079, 3082, 3086, 3096, 3153, 3243, 3266, 3515, 3631, 3645
Zero-point energy: 1102 kJ/mol
Entropy at 298.15 K (vibrations below 60 cm^-1 counted as 60): 584.2 J/(mol K)
Rotational constants (GHz): 0.569, 0.169, 0.142